## Isomers of C10H13NO6S (computed, gas phase, 298.15 K, ±0.012 eV)

| isomer | enthalpy above the lowest of these (eV) |
| --- | --- |
| CS(=O)(=O)C[C@H](O)[C@H](O)c1ccc([N+](=O)[O-])cc1 | 0.000 |
| CS(=O)(=O)C[C@H](O)[C@@H](O)c1ccc([N+](=O)[O-])cc1 | 0.052 |